Reaction energies (calculated, isolated molecules, 298.15 K, machine-learned potential, ±4 kJ/mol):

reaction: heat of reaction (kJ/mol)
CC(=O)NC1CCN(S(C)(=O)=O)CC1 + chlorine, ClCl → CS(=O)(=O)N1CCC(NC(=O)CCl)CC1 + hydrogen chloride, Cl: -113.0
COS(=O)(=O)c1cccc(Oc2ccccc2)c1 + chlorine, ClCl → COS(=O)(=O)c1cc(Oc2ccccc2)ccc1Cl + hydrogen chloride, Cl: -103.4